Proton affinities, computed (gas phase, 298.15 K, machine-learned potential, ±0.02 eV)

CC(=O)Oc1cnc(S)nc1

| ion formed | atom | proton affinity (eV) |
| --- | --- | --- |
| CC(=O)Oc1cnc(S)[nH+]c1 | N | 9.320 |
| CC(=[OH+])Oc1cnc(S)nc1 | O | 8.186 |
| CC(=O)Oc1cnc([SH2+])nc1 | S | 8.042 |

OCCN=CCc1ccccc1

| ion formed | atom | proton affinity (eV) |
| --- | --- | --- |
| OCC[NH+]=CCc1ccccc1 | N | 10.050 |

N=CC=CB(O)O

| ion formed | atom | proton affinity (eV) |
| --- | --- | --- |
| [NH2+]=CC=CB(O)O | N | 9.565 |

Cc1c(C#N)cccc1NCc1ccnc(B(O)O)n1

| ion formed | atom | proton affinity (eV) |
| --- | --- | --- |
| Cc1c(C#N)cccc1NCc1ccnc(B(O)O)[nH+]1 | N | 9.640 |
| Cc1c(C#N)cccc1[NH2+]Cc1ccnc(B(O)O)n1 | N | 9.160 |
| Cc1c(C#N)cccc1NCc1cc[nH+]c(B(O)O)n1 | N | 9.073 |
| Cc1c(C#[NH+])cccc1NCc1ccnc(B(O)O)n1 | N | 8.682 |

C=CC(=C=O)CCC(C)=O

| ion formed | atom | proton affinity (eV) |
| --- | --- | --- |
| C=CC(=C=O)CCC(C)=[OH+] | O | 8.759 |

CCN1CC(C(C)=O)CC1=O

| ion formed | atom | proton affinity (eV) |
| --- | --- | --- |
| CCN1CC(C(C)=O)CC1=[OH+] | O | 9.525 |
| CCN1CC(C(C)=[OH+])CC1=O | O | 8.746 |

COc1ccc2c(SC)c[nH]c2c1

| ion formed | atom | proton affinity (eV) |
| --- | --- | --- |
| COc1ccc2c([SH+]C)c[nH]c2c1 | S | 9.065 |
| C[OH+]c1ccc2c(SC)c[nH]c2c1 | O | 8.353 |